Calculated positions (bohr), a relaxed molecule. Atoms in the order of the SMILES, hydrogens last

O=C1OC[C@H](c2ccc([N+](=O)[O-])cc2)[C@H]1S

25
O=C1OC[C@H](c2ccc([N+](=O)[O-])cc2)[C@H]1S
O -6.357 -3.271 -0.605
C -4.309 -3.297 0.342
O -3.912 -2.833 2.826
C -1.281 -3.095 3.432
C 0.150 -2.805 0.932
C 0.845 -0.115 0.290
C 3.083 0.352 -1.022
C 3.767 2.790 -1.707
C 2.166 4.757 -1.059
N 2.876 7.346 -1.762
O 1.443 9.049 -1.152
O 4.855 7.632 -2.915
C -0.075 4.365 0.239
C -0.726 1.913 0.908
C -1.801 -3.847 -0.940
S -1.433 -7.257 -1.197
H -0.985 -4.959 4.249
H -0.811 -1.644 4.806
H 1.862 -3.950 0.945
H 4.315 -1.207 -1.509
H 5.495 3.181 -2.712
H -1.265 5.953 0.704
H -2.473 1.594 1.922
H -1.723 -2.975 -2.794
H -3.706 -7.679 -2.224